## Bond strengths (calculated, gas phase, 298.15 K, machine-learned potential, ±0.02 eV)

### O=CC(Cc1ccccc1)c1ccc(F)cc1

bond,radicals formed,bond dissociation enthalpy (eV)
C-F,O=CC(Cc1ccccc1)c1cc[c]cc1 + [F],5.487
C-H,O=CC(Cc1ccccc1)c1c[c]c(F)cc1 + [H],4.997
C-H,O=CC(Cc1ccccc1)c1[c]cc(F)cc1 + [H],4.918
C-H,O=CC(Cc1cc[c]cc1)c1ccc(F)cc1 + [H],4.898
C-H,O=CC(Cc1c[c]ccc1)c1ccc(F)cc1 + [H],4.881
C-H,O=CC(Cc1[c]cccc1)c1ccc(F)cc1 + [H],4.875
C-C,[CH2]C(C=O)c1ccc(F)cc1 + [c]1ccccc1,4.522
C-C,O=C[CH]Cc1ccccc1 + Fc1cc[c]cc1,4.082
C-H,O=[C]C(Cc1ccccc1)c1ccc(F)cc1 + [H],3.893
C-H,O=CC([CH]c1ccccc1)c1ccc(F)cc1 + [H],3.881
C-H,O=C[C](Cc1ccccc1)c1ccc(F)cc1 + [H],3.598
C-C,[CH]=O + Fc1ccc([CH]Cc2ccccc2)cc1,3.132
C-C,O=C[CH]c1ccc(F)cc1 + [CH2]c1ccccc1,2.628

### N#CN(O)c1nnn[nH]1

bond,radicals formed,bond dissociation enthalpy (eV)
N-H,N#CN(O)C1=NN=N[N]1 + [H],4.320
C-N,N#C[N]O + [c]1nnn[nH]1,3.534
C-N,[C]#N + O[N]c1nnn[nH]1,3.441
O-H,N#CN([O])c1nnn[nH]1 + [H],3.435
N-O,N#C[N]c1nnn[nH]1 + [OH],1.791

### C#Cc1nccc(C=C)n1

bond,radicals formed,bond dissociation enthalpy (eV)
C-H,[C]#Cc1nccc(C=C)n1 + [H],5.804
C-C,[C]#C + C=Cc1ccn[c]n1,5.756
C-H,C#Cc1nc[c]c(C=C)n1 + [H],4.966
C-C,C#Cc1n[c]ccn1 + [CH]=C,4.887
C-H,[CH]=Cc1ccnc(C#C)n1 + [H],4.844
C-H,C#Cc1nccc([C]=C)n1 + [H],4.647
C-H,C#Cc1n[c]cc(C=C)n1 + [H],4.638